Computed positions (Å), relaxed molecules. Atoms in the order of the SMILES, hydrogens last

atom  x (Å)   y (Å)   z (Å)
C1    -2.385  -0.330  2.269
C2    -2.030  -0.880  1.111
C3    -1.938  -0.113  -0.176
C4    -0.528  -0.188  -0.722
O5    -0.006  -1.218  -1.069
S6    0.291   1.384   -0.780
C7    1.889   0.851   -1.424
C8    2.746   0.262   -0.324
Cl9   4.341   -0.194  -0.987
H10   -2.640  0.719   2.340
H11   -2.432  -0.917  3.175
H12   -1.768  -1.929  1.058
H13   -2.585  -0.562  -0.933
H14   -2.239  0.923   -0.028
H15   1.710   0.118   -2.207
H16   2.358   1.733   -1.854
H17   2.295   -0.638  0.078
H18   2.922   0.979   0.471

Bonds of each atom but hydrogen, with their lengths:
C1: C2 1.330, H10 1.082, H11 1.081
C2: C1 1.330, C3 1.501, H12 1.083
C3: C2 1.501, C4 1.514, H13 1.092, H14 1.089
C4: C3 1.514, O5 1.206, S6 1.774
O5: C4 1.206
S6: C4 1.774, C7 1.803
C7: S6 1.803, C8 1.514, H15 1.087, H16 1.088
C8: C7 1.514, Cl9 1.786, H17 1.084, H18 1.085
Cl9: C8 1.786

Double bonds: C1=C2, C4=O5

SMILES: C=CCC(=O)SCCCl


atom  x (Å)   y (Å)   z (Å)
C1    1.011   -2.891  3.429
C2    0.569   -1.958  2.339
C3    -0.741  -1.480  2.288
C4    -1.146  -0.596  1.300
C5    -0.244  -0.162  0.324
C6    -0.672  0.764   -0.716
C7    -1.862  1.371   -0.993
C8    -1.645  2.168   -2.153
C9    -0.340  2.002   -2.518
Si10  0.664   2.704   -3.905
O11   0.260   1.139   -1.632
C12   1.068   -0.639  0.366
C13   1.461   -1.524  1.360
H14   1.799   -3.555  3.082
H15   0.181   -3.502  3.783
H16   1.399   -2.334  4.284
H17   -1.456  -1.807  3.033
H18   -2.168  -0.244  1.283
H19   -2.778  1.262   -0.440
H20   -2.363  2.788   -2.662
H21   1.185   1.632   -4.773
H22   -0.242  3.577   -4.673
H23   1.802   3.487   -3.390
H24   1.774   -0.316  -0.385
H25   2.482   -1.886  1.373

Bonds of each atom but hydrogen, with their lengths:
C1: C2 1.501, H14 1.087, H15 1.090, H16 1.092
C2: C1 1.501, C3 1.395, C13 1.394
C3: C2 1.395, C4 1.386, H17 1.083
C4: C3 1.386, C5 1.398, H18 1.081
C5: C4 1.398, C6 1.457, C12 1.397
C6: C5 1.457, C7 1.364, O11 1.360
C7: C6 1.364, C8 1.424, H19 1.076
C8: C7 1.424, C9 1.365, H20 1.077
C9: C8 1.365, Si10 1.851, O11 1.375
Si10: C9 1.851, H21 1.474, H22 1.474, H23 1.474
O11: C6 1.360, C9 1.375
C12: C5 1.397, C13 1.388, H24 1.080
C13: C2 1.394, C12 1.388, H25 1.083

Aromatic bonds: C2:C3, C2:C13, C3:C4, C4:C5, C5:C12, C6:C7, C6:O11, C7:C8, C8:C9, C9:O11, C12:C13

SMILES: Cc1ccc(-c2ccc([SiH3])o2)cc1